Computed acidities (gas phase, 298.15 K, from a machine-learned potential, ±2 kJ/mol)

SCNCC1CC1

{"ion_formed": "[S-]CNCC1CC1", "atom": "S", "deprotonation_enthalpy_kj_per_mol": 1467}

CNC(F)(c1cnon1)C(F)NCN

{"ion_formed": "CNC(F)(c1cnon1)C(F)NC[NH-]", "atom": "N", "deprotonation_enthalpy_kj_per_mol": 1584}

C#Cc1ncc(NC(C)=O)cn1

{"ion_formed": "C#Cc1ncc([N-]C(C)=O)cn1", "atom": "N", "deprotonation_enthalpy_kj_per_mol": 1399}
{"ion_formed": "C#Cc1ncc(NC([CH2-])=O)cn1", "atom": "C", "deprotonation_enthalpy_kj_per_mol": 1489}
{"ion_formed": "[C-]#Cc1ncc(NC(C)=O)cn1", "atom": "C", "deprotonation_enthalpy_kj_per_mol": 1538}

CC(=O)Nc1cc(N(C)C)cc(CO)n1

{"ion_formed": "CC(=O)[N-]c1cc(N(C)C)cc(CO)n1", "atom": "N", "deprotonation_enthalpy_kj_per_mol": 1455}
{"ion_formed": "[CH2-]C(=O)Nc1cc(N(C)C)cc(CO)n1", "atom": "C", "deprotonation_enthalpy_kj_per_mol": 1520}
{"ion_formed": "CC(=O)Nc1cc(N(C)C)cc(C[O-])n1", "atom": "O", "deprotonation_enthalpy_kj_per_mol": 1544}